## Bonds broken and formed (calculated, isolated molecules, 298.15 K, bond dissociation enthalpies in kcal/mol, from a machine-learned potential, ±0.5 kcal/mol)

N#Cc1cc(Cl)no1 + N (ammonia) -> N#Cc1cc(N)no1 + Cl (hydrogen chloride): ΔH -9.5 kcal/mol
  broken: C-Cl in N#Cc1cc(Cl)no1 97.8, N-H in N (ammonia) 107.2
  formed: C-N in N#Cc1cc(N)no1 111.5, Cl-H in Cl (hydrogen chloride) 103.0